Bonds broken and formed, calculated (isolated molecules, 298.15 K, bond dissociation enthalpies in kJ/mol, from a machine-learned potential, ±2 kJ/mol)

CC(=O)Nc1cocc1OC(C)=O + Br → CC(=O)Nc1cocc1Br + CC(=O)O; broken C-O in CC(=O)Nc1cocc1OC(C)=O 439.7, Br-H in Br 364.7; formed C-Br in CC(=O)Nc1cocc1Br 368.6, O-H in CC(=O)O 457.3; ΔH 804.4 - 825.9 = -21.5 kJ/mol